Bond strengths of O=C(Cl)CS (computed, gas phase, 298.15 K, ±0.4 kcal/mol)

bond: radicals formed, bond dissociation enthalpy (kcal/mol)
S-H: O=C(Cl)C[S] + [H] (hydrogen atom), 88.0
C-Cl: O=[C]CS + [Cl] (chlorine atom), 82.9
C-H: O=C(Cl)[CH]S + [H] (hydrogen atom), 82.4
C-C: O=[C]Cl + [CH2]S, 78.2
C-S: [CH2]C(=O)Cl + [SH] (sulfanyl radical), 67.9